Computed geometry and vibrations of C[Si](C)(CF)c1ccc2c(c1/C=N\O)SCC2, C12H16FNOSSi (isolated molecules, Å, at the energy minimum)

33
C[Si](C)(CF)c1ccc2c(c1/C=N\O)SCC2
C -2.9945 0.2399 -1.9345
Si -2.1737 -0.2535 -0.3360
C -3.0264 0.5878 1.0936
C -2.3845 -2.1240 -0.1469
F -3.7620 -2.4119 -0.2362
C -0.3447 0.1776 -0.4058
C 0.1766 0.7364 -1.5796
C 1.5183 1.0997 -1.6944
C 2.3704 0.9139 -0.6205
C 1.8663 0.3647 0.5610
C 0.5321 -0.0102 0.6810
C 0.0803 -0.5814 1.9736
N 0.1007 -1.8174 2.2971
O 0.5790 -2.6109 1.2475
S 3.0862 0.1995 1.8181
C 4.1854 1.3460 0.9218
C 3.8486 1.1838 -0.5596
H -4.0441 -0.0539 -1.8993
H -2.9502 1.3177 -2.0948
H -2.5416 -0.2531 -2.7952
H -2.6189 0.2790 2.0556
H -4.0867 0.3312 1.0858
H -2.9386 1.6722 1.0171
H -2.0315 -2.5029 0.8113
H -1.8798 -2.6830 -0.9366
H -0.4766 0.8987 -2.4262
H 1.8888 1.5250 -2.6181
H -0.2704 0.0717 2.7640
H 0.5799 -3.4870 1.6406
H 3.9747 2.3590 1.2614
H 5.2163 1.0954 1.1556
H 4.1349 2.0654 -1.1318
H 4.3858 0.3245 -0.9696

Frequencies (harmonic, cm-1): 18, 32, 52, 77, 85, 105, 124, 141, 147, 155, 176, 184, 190, 200, 210, 243, 247, 289, 333, 366, 393, 428, 462, 494, 517, 546, 570, 586, 636, 681, 682, 694, 704, 735, 736, 775, 791, 824, 831, 848, 855, 864, 876, 884, 935, 969, 986, 1004, 1010, 1021, 1136, 1143, 1153, 1196, 1232, 1243, 1253, 1286, 1288, 1292, 1306, 1323, 1325, 1345, 1374, 1421, 1459, 1464, 1465, 1471, 1473, 1477, 1479, 1492, 1599, 1620, 1693, 3032, 3032, 3033, 3052, 3066, 3099, 3115, 3116, 3117, 3119, 3125, 3139, 3168, 3174, 3192, 3834
Zero-point energy: 7.013 eV
Entropy at 298.15 K (vibrations below 60 cm^-1 counted as 60): 588.3 J/(mol K)
Rotational constants (GHz): 0.707, 0.253, 0.212